Dissociation curves of C=C(C)[S@@](C)=O and ClC(Cl)Cl, O···H (computed, isolated molecules, molecules kept rigid in the shapes that they have in contact, zero with the same shapes far apart, ±0.1 kcal/mol)

| distance (Å) | interaction energy (kcal/mol) |
| --- | --- |
| 1.61 | -3.3 |
| 1.81 | -7.0 |
| 2.01 | -7.8 |
| 2.21 | -7.3 |
| 2.41 | -6.4 |
| 2.71 | -5.0 |
| 3.01 | -3.7 |
| 3.51 | -2.3 |
| 4.01 | -1.5 |
| 5.01 | -0.7 |
| 6.01 | -0.4 |
| 8.01 | -0.1 |